Geometry and vibrations, computed (isolated molecules, Å, at the energy minimum)

CSc1n[nH]cc1S[C@@H]1CCC[C@@H]2Nc3n[nH]nc3O[C@@H](SC)[C@H]21, C14H20N6OS3

Vibrational wavenumbers, cm⁻¹: 18, 26, 43, 48, 62, 67, 85, 94, 106, 134, 144, 165, 167, 180, 202, 222, 232, 257, 273, 288, 302, 318, 332, 336, 366, 379, 402, 423, 447, 460, 477, 490, 509, 544, 551, 580, 630, 651, 654, 688, 704, 722, 741, 742, 745, 765, 809, 814, 835, 869, 884, 920, 941, 961, 977, 981, 983, 987, 996, 998, 1028, 1040, 1049, 1067, 1087, 1107, 1121, 1128, 1155, 1164, 1184, 1191, 1216, 1226, 1249, 1260, 1277, 1282, 1292, 1310, 1324, 1329, 1353, 1356, 1357, 1358, 1362, 1376, 1386, 1394, 1401, 1406, 1411, 1467, 1474, 1478, 1484, 1490, 1491, 1493, 1493, 1498, 1507, 1546, 1606, 1622, 2965, 3022, 3027, 3029, 3032, 3044, 3048, 3059, 3069, 3082, 3089, 3110, 3143, 3153, 3158, 3160, 3266, 3554, 3685, 3707
Zero-point energy: 220.2 kcal/mol
Entropy at 298.15 K (vibrations below 60 cm^-1 counted as 60): 671.2 J/(mol K)
Rotational constants (GHz): 0.295, 0.149, 0.133

44
CSc1n[nH]cc1S[C@@H]1CCC[C@@H]2Nc3n[nH]nc3O[C@@H](SC)[C@H]21 C14H20N6OS3
H 1.92 1.07 -2.01
N 0.77 -3.69 -2.56
C 1.14 0.74 1.16
H -1.70 5.45 0.14
C -0.67 3.96 1.23
C 0.57 -0.21 0.08
C -0.43 -3.39 2.52
N -0.14 -4.56 -2.10
N -0.93 -4.12 -1.14
C -0.95 2.61 1.32
O -1.12 -2.04 -0.09
H 3.79 0.69 0.37
H 2.35 -1.37 -0.26
H 1.38 2.51 -0.03
H 3.73 2.10 -0.67
C -0.23 -1.33 0.77
H -0.91 -0.87 1.49
H -1.05 -3.91 1.79
C -2.12 2.44 0.53
H -3.81 1.88 -1.74
C 2.55 0.45 -1.37
N -2.51 3.58 -0.02
C 1.70 -0.70 -0.84
H -4.83 0.59 -1.06
N 1.18 -1.39 -2.03
C -4.24 1.48 -0.83
S -2.95 0.93 0.30
H 3.34 0.04 -2.00
C 2.00 1.86 0.59
H 0.07 -4.12 3.15
S 0.86 -2.45 1.69
C -0.53 -2.87 -0.97
H -0.15 0.35 -0.53
C 3.13 1.29 -0.25
H -1.05 -2.74 3.14
C 0.53 -2.60 -1.85
H 2.39 2.46 1.41
H -4.87 2.23 -0.36
H -0.24 -5.47 -2.50
S -0.12 1.43 2.30
H 0.11 4.55 1.68
H 1.90 -1.49 -2.73
H 1.75 0.15 1.85
N -1.60 4.49 0.42

CSc1n[nH]cc1S[C@@H]1CCC[C@@H]2Nc3n[nH]nc3O[C@H](SC)[C@@H]21, C14H20N6OS3

Vibrational wavenumbers, cm⁻¹: 14, 27, 44, 47, 68, 71, 80, 102, 124, 137, 150, 162, 172, 188, 200, 203, 241, 251, 264, 295, 305, 326, 330, 355, 367, 372, 376, 408, 459, 486, 494, 515, 534, 541, 590, 615, 630, 659, 669, 690, 715, 726, 727, 742, 744, 773, 790, 828, 832, 835, 891, 915, 930, 943, 956, 977, 980, 986, 990, 998, 1003, 1035, 1050, 1059, 1073, 1112, 1117, 1135, 1149, 1176, 1197, 1198, 1213, 1225, 1249, 1271, 1278, 1280, 1289, 1301, 1339, 1344, 1349, 1352, 1355, 1358, 1375, 1381, 1385, 1387, 1401, 1414, 1419, 1472, 1474, 1475, 1488, 1491, 1493, 1494, 1496, 1500, 1510, 1547, 1601, 1621, 3013, 3018, 3036, 3037, 3047, 3047, 3049, 3051, 3068, 3079, 3094, 3108, 3140, 3150, 3154, 3156, 3268, 3563, 3680, 3703
Zero-point energy: 220.5 kcal/mol
Entropy at 298.15 K (vibrations below 60 cm^-1 counted as 60): 667.6 J/(mol K)
Rotational constants (GHz): 0.403, 0.112, 0.107

44
CSc1n[nH]cc1S[C@@H]1CCC[C@@H]2Nc3n[nH]nc3O[C@H](SC)[C@@H]21 C14H20N6OS3
N 3.66 0.43 -3.32
C 0.80 -3.65 -1.80
H -2.18 1.48 -2.50
H 1.87 -3.67 -1.98
O 2.46 -1.51 -0.63
H -0.41 0.71 5.64
C -1.45 1.51 -1.70
H -1.87 -0.54 -1.13
H 0.28 -4.23 -2.56
H 0.28 0.01 4.14
H 0.81 2.23 -0.53
S -0.83 2.10 3.72
N -3.44 1.49 3.85
C -0.04 1.34 -2.26
S 0.17 -1.97 -1.93
C -3.68 -0.35 2.57
C -2.34 -0.02 2.55
C -0.70 0.38 0.42
H 0.80 -1.91 0.35
N 4.09 -0.82 -3.50
C 0.74 0.18 -0.12
H 4.71 -1.05 -4.25
C 0.98 1.32 -1.12
H -0.68 1.33 0.96
C 2.96 0.35 -2.20
C 1.05 -1.28 -0.50
N 2.38 1.42 -1.54
C -2.25 1.14 3.37
N 3.72 -1.71 -2.60
H -1.52 2.49 -1.23
H -5.26 0.64 3.58
C 0.11 0.92 4.71
H 0.57 -4.06 -0.82
H 1.07 1.39 4.92
C -1.77 0.44 -0.66
C 3.01 -0.98 -1.75
H -2.73 0.66 -0.18
H 0.20 2.19 -2.92
N -4.29 0.57 3.35
H -4.22 -1.15 2.09
H 1.42 0.35 0.72
H 0.05 0.44 -2.86
H 2.54 2.27 -2.06
S -1.07 -0.87 1.71

CSc1n[nH]nc1NC(=O)c1ccccc1, C10H10N4OS

Vibrational wavenumbers, cm⁻¹: 28, 38, 63, 70, 99, 132, 165, 191, 197, 243, 272, 302, 358, 410, 416, 431, 458, 495, 506, 522, 625, 670, 693, 700, 716, 724, 735, 788, 809, 864, 914, 949, 981, 989, 996, 1000, 1014, 1018, 1048, 1099, 1121, 1165, 1176, 1190, 1200, 1250, 1277, 1327, 1336, 1353, 1359, 1444, 1470, 1480, 1489, 1495, 1523, 1538, 1594, 1630, 1652, 1749, 3057, 3152, 3160, 3180, 3188, 3199, 3208, 3215, 3637, 3692
Zero-point energy: 123.3 kcal/mol
Entropy at 298.15 K (vibrations below 60 cm^-1 counted as 60): 508.1 J/(mol K)
Rotational constants (GHz): 1.103, 0.243, 0.217

26
CSc1n[nH]nc1NC(=O)c1ccccc1 C10H10N4OS
H 1.34 -0.38 2.97
S -0.09 2.90 -0.97
C 2.56 -3.37 1.93
H -0.66 3.69 -3.18
H 3.19 -4.19 2.25
C 1.53 -1.24 2.34
C -1.73 0.59 -0.77
H 0.38 4.80 -2.26
C -0.48 4.15 -2.21
C -1.54 1.95 -1.09
C 2.33 -2.29 2.77
N -2.99 0.24 -1.04
H -4.45 1.42 -1.83
C 0.93 -1.28 1.08
H 0.76 -2.39 -0.76
N -2.70 2.42 -1.55
H -1.36 4.72 -1.91
N -0.83 -0.37 -0.32
H 2.79 -2.25 3.75
O 0.17 0.97 1.22
C 0.08 -0.12 0.69
H 2.17 -4.24 0.00
C 1.17 -2.36 0.24
C 1.98 -3.41 0.66
N -3.50 1.37 -1.51
H -1.06 -1.32 -0.52

CSc1nc(B(O)O/C=C/COc2cccc3cccnc23)c[nH]1, C16H16BN3O3S

Vibrational wavenumbers, cm⁻¹: 19, 27, 42, 47, 62, 72, 91, 100, 118, 131, 146, 172, 183, 189, 205, 225, 266, 271, 282, 322, 329, 360, 379, 428, 446, 475, 486, 494, 517, 530, 537, 551, 582, 589, 615, 623, 656, 687, 711, 717, 722, 740, 761, 804, 806, 815, 819, 836, 872, 888, 942, 963, 964, 979, 979, 982, 994, 997, 1007, 1014, 1046, 1047, 1070, 1099, 1106, 1145, 1153, 1164, 1200, 1207, 1214, 1230, 1267, 1278, 1285, 1312, 1320, 1350, 1360, 1364, 1384, 1401, 1412, 1418, 1425, 1434, 1458, 1460, 1481, 1502, 1512, 1523, 1542, 1577, 1616, 1640, 1662, 1740, 3015, 3058, 3077, 3158, 3160, 3165, 3170, 3178, 3181, 3198, 3206, 3207, 3216, 3280, 3667, 3862
Zero-point energy: 192.7 kcal/mol
Entropy at 298.15 K (vibrations below 60 cm^-1 counted as 60): 646.3 J/(mol K)
Rotational constants (GHz): 0.306, 0.168, 0.125

40
CSc1nc(B(O)O/C=C/COc2cccc3cccnc23)c[nH]1 C16H16BN3O3S
C -0.79 1.50 2.58
C 0.59 4.17 0.40
H -3.10 -1.61 -4.11
H 3.28 -1.71 1.93
H -0.49 2.43 -1.97
H 1.81 5.24 -1.01
O -1.79 -5.06 -0.63
H 3.33 3.30 -1.37
N -2.56 -1.80 -3.28
H -1.60 1.32 3.26
H 2.09 -1.07 3.07
C 2.24 -1.40 2.03
C -1.61 -2.77 -1.56
C 2.50 3.21 -0.68
O 2.11 -0.29 1.16
S -1.69 0.77 -3.11
N -1.22 -1.43 -1.56
H -1.12 1.22 -0.82
C 0.41 2.94 1.07
H -0.10 4.98 0.59
H -1.46 -5.67 0.04
C -2.44 -2.99 -2.63
C 1.34 1.90 0.79
C -0.63 1.37 -1.78
H 0.31 -1.75 0.03
B -1.19 -3.84 -0.52
N 2.37 2.05 -0.08
H -2.95 -3.88 -2.96
H -0.02 -0.50 2.80
C 0.13 0.46 2.32
C -1.80 -0.89 -2.60
C 1.34 -2.55 1.72
C 0.47 -2.57 0.71
C 1.63 4.31 -0.48
H 0.32 0.85 -1.80
C 1.18 0.64 1.45
H 1.44 -3.43 2.35
O -0.28 -3.70 0.49
C -0.66 2.72 1.97
H -1.36 3.52 2.17